Distorted molecules: calculated positions (Å) and forces (meV/Å, ±9); atoms in the order of the SMILES, hydrogens last

CC(C)BCC1CC1:

Energy above the relaxed shape: 6421 meV

Positions:
C1 2.094 2.239 -0.239
C2 1.203 0.980 -0.566
C3 1.820 -0.086 -1.170
B4 0.711 0.374 0.998
C5 -0.567 -0.587 1.349
C6 -1.893 -0.269 0.446
C7 -1.746 -1.501 -0.526
C8 -2.914 -1.414 0.466
H9 2.875 1.992 0.473
H10 2.050 2.624 -1.296
H11 1.503 2.955 0.135
H12 0.201 1.440 -0.706
H13 2.634 -0.637 -0.823
H14 2.147 0.176 -2.263
H15 1.098 -0.946 -1.484
H16 1.691 0.211 1.745
H17 -0.405 -1.434 1.669
H18 -0.969 -0.178 2.471
H19 -1.902 0.621 0.302
H20 -2.065 -1.146 -1.540
H21 -0.927 -2.262 -0.530
H22 -2.548 -2.201 1.202
H23 -3.931 -1.180 0.324

Forces:
C1 -656 -2910 -3316
C2 -3510 4472 8435
C3 -900 -4329 -7489
B4 1449 -2627 -922
C5 -4105 13066 3
C6 4485 -15245 3312
C7 -2500 2813 -3174
C8 4124 -790 1730
H9 853 350 -985
H10 2435 33 725
H11 -2325 2443 2281
H12 533 -895 -2012
H13 1485 -138 1620
H14 -137 -94 1523
H15 693 1306 833
H16 -764 523 -134
H17 1736 -9012 2127
H18 1330 -327 -2125
H19 -1138 10406 -2709
H20 544 -968 582
H21 -970 981 516
H22 -1757 1327 -147
H23 -903 -385 -674

CCc1ccnc(-c2ccc(C)cc2)n1:

Energy above the relaxed shape: 2470 meV

Positions:
C1 -3.459 0.234 -2.275
C2 -2.829 1.561 -2.060
C3 -2.077 1.578 -0.760
C4 -2.590 2.255 0.440
C5 -1.985 2.150 1.493
N6 -0.830 1.340 1.666
C7 -0.487 0.673 0.523
C8 0.821 -0.114 0.664
C9 1.429 -0.244 1.872
C10 2.579 -1.041 1.976
C11 3.062 -1.790 0.878
C12 4.374 -2.531 0.905
C13 2.396 -1.638 -0.353
C14 1.214 -0.825 -0.492
N15 -0.990 0.837 -0.667
H16 -2.800 -0.523 -2.380
H17 -3.969 0.197 -3.394
H18 -4.259 0.064 -1.667
H19 -3.449 2.413 -2.097
H20 -2.072 1.797 -2.858
H21 -3.514 2.877 0.278
H22 -2.318 2.660 2.465
H23 1.080 0.323 2.645
H24 3.072 -1.134 2.945
H25 4.343 -3.351 0.227
H26 5.231 -1.943 0.747
H27 4.402 -2.904 1.922
H28 2.749 -2.084 -1.194
H29 0.711 -0.763 -1.397

Forces:
C1 -2235 2199 -5304
C2 2732 817 -456
C3 -599 227 1533
C4 -5873 1074 -11272
C5 6246 -1372 11193
N6 -1907 125 -1861
C7 2951 1360 4146
C8 -2912 -265 -2815
C9 2346 -1560 -1126
C10 -116 -574 -13
C11 -229 1639 -952
C12 -1860 -384 1584
C13 -2462 2142 2118
C14 3072 -1014 3073
N15 -1459 -124 -1924
H16 2238 -2430 471
H17 1063 411 2521
H18 -1825 -759 2007
H19 -1347 639 79
H20 -523 -560 599
H21 1068 -702 420
H22 593 -719 -1554
H23 -806 1166 2080
H24 -35 69 -273
H25 138 -639 -522
H26 883 921 -345
H27 600 -460 133
H28 1081 -1477 -2222
H29 -824 247 -1318